Reaction enthalpies from bond strengths, calculated (isolated molecules, 298.15 K, bond dissociation enthalpies in kJ/mol, ±2 kJ/mol):

NS(=O)(=O)c1ccns1 + chloromethane, CCl → CNS(=O)(=O)c1ccns1 + hydrogen chloride, Cl; broken N-H in NS(=O)(=O)c1ccns1 447.0, C-Cl in chloromethane, CCl 349.7; formed N-C in CNS(=O)(=O)c1ccns1 376.3, H-Cl in hydrogen chloride, Cl 431.1; ΔH 796.7 - 807.4 = -10.7 kJ/mol

NS(=O)(=O)c1ncco1 + chlorine, ClCl → hydrogen chloride, Cl + NS(=O)(=O)c1ncc(Cl)o1; broken H-C in NS(=O)(=O)c1ncco1 510.4, Cl-Cl in chlorine, ClCl 242.0; formed H-Cl in hydrogen chloride, Cl 431.1, C-Cl in NS(=O)(=O)c1ncc(Cl)o1 423.7; ΔH 752.4 - 854.8 = -102.4 kJ/mol

NS(=O)(=O)c1nccs1 + chlorine, ClCl → hydrogen chloride, Cl + NS(=O)(=O)c1ncc(Cl)s1; broken H-C in NS(=O)(=O)c1nccs1 497.0, Cl-Cl in chlorine, ClCl 242.0; formed H-Cl in hydrogen chloride, Cl 431.1, C-Cl in NS(=O)(=O)c1ncc(Cl)s1 407.0; ΔH 739.0 - 838.1 = -99.1 kJ/mol

Nc1[nH]ncc1Cl + chloromethane, CCl → methylamine, CN + Clc1cn[nH]c1Cl; broken N-C in Nc1[nH]ncc1Cl 467.1, C-Cl in chloromethane, CCl 349.7; formed N-C in methylamine, CN 352.4, C-Cl in Clc1cn[nH]c1Cl 424.5; ΔH 816.8 - 776.9 = 39.9 kJ/mol